**Geometry of C=C[C@@H]1CCC[C@H]1NC, C8H15N (computed, isolated molecules, Å, at the energy minimum)**

24
C8H15N
H 0.2816 0.4756 3.1256
C 0.4741 -0.2756 -0.9790
C 0.4135 1.3140 2.4434
H 1.1225 2.0032 2.8972
H 0.0450 -2.0821 -2.1421
H 0.9881 0.6564 -2.8997
H -0.5394 -3.1927 -0.1205
H 1.4915 -0.6683 -0.8736
C -0.4498 -1.4245 -1.4296
N 0.9421 0.8371 1.1750
H -0.5552 1.8236 2.3460
H -1.3241 -1.0065 -1.9296
H -0.8338 -1.3558 1.9201
H -0.9968 0.5349 0.3616
H -0.5106 2.3482 -0.8336
C 0.5077 0.8641 -1.9488
C -0.2241 -1.3553 1.0178
C -0.0141 2.0763 -1.7560
H 1.2133 1.6295 0.6075
H 0.0357 2.8315 -2.5267
H 0.7577 -1.7571 1.2753
H -1.9488 -2.1600 -0.0322
C -0.0121 0.0377 0.4306
C -0.8640 -2.1542 -0.1289

Rotational constants (GHz): 1.785, 1.616, 0.932